Computed bond dissociation enthalpy by substituent (gas phase, 298.15 K, ±2 kJ/mol)

| substituent | molecule | product | bond dissociation enthalpy (kJ/mol) |
| --- | --- | --- | --- |
| isopropyl | CC(C)c1ccccc1C(C)C | CC(C)c1[c]cccc1C(C)C + [H] | 464 |
| dimethylamino | CC(C)c1ccccc1N(C)C | CC(C)c1ccc[c]c1N(C)C + [H] | 467 |
| vinyl | C=Cc1ccccc1C(C)C | C=Cc1[c]cccc1C(C)C + [H] | 469 |
| ethyl | CCc1ccccc1C(C)C | CCc1[c]cccc1C(C)C + [H] | 469 |
| hydroxy | CC(C)c1ccccc1O | CC(C)c1ccc[c]c1O + [H] | 470 |
| methoxycarbonyl | COC(=O)c1ccccc1C(C)C | COC(=O)c1[c]cccc1C(C)C + [H] | 472 |
| acetamido | CC(=O)Nc1ccccc1C(C)C | CC(=O)Nc1[c]cccc1C(C)C + [H] | 473 |
| fluoro | CC(C)c1ccccc1F | CC(C)c1ccc[c]c1F + [H] | 480 |